Bonds broken and formed (calculated, isolated molecules, 298.15 K, bond dissociation enthalpies in kJ/mol, machine-learned potential, ±2 kJ/mol):

CCC(=O)OC(=O)CCF + hydrogen sulfide (S) -> CCS + O=COC(=O)CCF; broken C-C in CCC(=O)OC(=O)CCF 380.0, S-H in hydrogen sulfide (S) 380.5; formed C-S in CCS 310.7, C-H in O=COC(=O)CCF 409.1; ΔH 760.5 - 719.8 = 40.7 kJ/mol